Enthalpies of isomers of C6H11NO4S, computed (isolated molecules, 298.15 K, ±0.2 kcal/mol)

isomer: enthalpy above the lowest of these (kcal/mol)
CC(=O)OC/N=C\CS(C)(=O)=O: 5.0
CC(=O)OC/N=C/CS(C)(=O)=O: 0.0